One bond to hydrogen stretched or pressed, calculated positions (Å) and forces (eV/Å, ±0.009). Atoms in the order of the SMILES, hydrogens last

molecule         bond    relaxed length (Å)  length (Å)  force on H, away from its neighbour (eV/Å)  energy above the relaxed shape (eV)
O=C(O)CBCC(=O)O  B5–H13  1.191               1.429       -3.204                                      0.464

# O=C(O)CBCC(=O)O

{"atoms": ["O", "C", "O", "C", "B", "C", "C", "O", "O", "H", "H", "H", "H", "H", "H", "H"],
 "positions": [[-1.679, -2.062, 0.513], [-0.606, -2.079, -0.036], [0.423, -2.831, 0.411], [-0.227, -1.252, -1.218], [0.171, 0.227, -0.867], [0.061, 0.778, 0.595], [0.603, 2.157, 0.76], [1.694, 2.437, 1.181], [-0.272, 3.094, 0.332], [0.097, -3.3, 1.19], [-1.093, -1.179, -1.883], [0.577, -1.719, -1.788], [0.586, 1.07, -1.944], [0.566, 0.106, 1.29], [-1.006, 0.753, 0.845], [0.172, 3.944, 0.438]],
 "forces": [[0.035, 0.002, -0.028], [-0.023, 0.008, 0.076], [-0.018, 0.006, -0.013], [0.047, 0.092, -0.127], [0.81, 1.676, -2.165], [-0.002, 0.094, -0.131], [0.042, 0.093, -0.01], [-0.031, -0.025, 0.003], [-0.002, -0.032, 0.03], [0.004, 0.009, -0.006], [0.01, 0.001, 0.001], [0.004, 0.004, -0.011], [-0.921, -1.892, 2.416], [0.027, -0.027, -0.006], [0.015, -0.006, -0.021], [0.003, -0.003, -0.008]]}